## Bond dissociation enthalpies of O=C(CCF)OO, computed (isolated molecules, 298.15 K, some bonds left out, from a machine-learned potential, ±1.8 kJ/mol)

| bond | radicals formed | bond dissociation enthalpy (kJ/mol) |
| --- | --- | --- |
| C-F | [CH2]CC(=O)OO + [F] (fluorine atom) | 469.4 |
| C-H | O=C(C[CH]F)OO + [H] (hydrogen atom) | 421.7 |
| O-H | [O]OC(=O)CCF + [H] (hydrogen atom) | 405.9 |
| C-H | O=C([CH]CF)OO + [H] (hydrogen atom) | 402.6 |
| C-C | [CH2]C(=O)OO + [CH2]F | 366.0 |
| C-O | O=[C]CCF + [O]O | 346.4 |
| O-O | [O]C(=O)CCF + [OH] (hydroxyl radical) | 194.5 |